**Calculated conformers (gas phase, atoms numbered as in the SMILES, hydrogens last, from a machine-learned potential, ±0.1 kcal/mol)**

**C1CC[C@@H]2CC[C@@H]3CCO[C@@H]3[C@H]2CC1**

conformer: shape | energy above the lowest (kcal/mol)
1: C3 on C4 equatorial; C8 on C7 axial; O10 on C11 equatorial; C13 on C12 equatorial | 0.00
2: C3 on C4 equatorial; C8 on C7 axial; O10 on C11 equatorial; C13 on C12 equatorial | 0.04
3: C3 on C4 equatorial; C8 on C7 axial; O10 on C11 equatorial; C13 on C12 equatorial | 0.60
4: differs in other angles | 1.35
5: differs in other angles | 3.39

**C1CC[C@@H]2CC[C@@H]3CCO[C@H]3[C@@H]2CC1**

1: C3 on C4 axial; C8 on C7 equatorial; O10 on C11 equatorial; C13 on C12 equatorial | 0.00
2: C3 on C4 axial; C8 on C7 equatorial; O10 on C11 equatorial; C13 on C12 equatorial | 1.18
3: differs in other angles | 2.29
4: C3 on C4 axial; C8 on C7 equatorial; O10 on C11 equatorial; C13 on C12 equatorial | 3.72
5: differs in other angles | 5.17

**C1CC[C@@H]2CC[C@H]3CCO[C@@H]3[C@@H]2CC1**

1: C3 on C4 equatorial; C8 on C7 equatorial; O10 on C11 equatorial; C13 on C12 axial | 0.00
2: C3 on C4 equatorial; C8 on C7 equatorial; O10 on C11 equatorial; C13 on C12 axial | 1.96
3: differs in other angles | 5.99

**C1CC[C@@H]2CC[C@H]3CNCCC[C@]23CC1**

conformer: shape; energy above the lowest (kcal/mol)
1: differs in other angles; 0.00
2: differs in other angles; 1.06
3: differs in other angles; 3.39
4: differs in other angles; 4.30